Calculated conformers (isolated molecules, atoms numbered as in the SMILES, hydrogens last, ±0.1 kcal/mol):

CC[C@@H]1NCC[C@@H]2[C@@H](N)[C@H]3CCCC[C@H]3[C@@H](S(N)(=O)=O)[C@H]21

conformer  shape                                                                                                              energy above the lowest (kcal/mol)
1          C1-C2-C3-N4 -61°; C7-C8-N9-H35 -180°; C15-C16-S17-N18 -72°; C16-S17-N18-H48 -119°                                  0.00
2          C1-C2-C3-N4 -58°; C7-C8-N9-H35 -64°; C15-C16-S17-N18 -65°; C16-S17-N18-H48 127°                                    0.98
3          C1-C2-C3-N4 -166°; C7-C8-N9-H35 53°; C15-C16-S17-N18 -143°; C16-S17-N18-H48 116°; hydrogen bond N4-H···O19 2.29 Å  1.10
4          C1-C2-C3-N4 -58°; C7-C8-N9-H35 64°; C15-C16-S17-N18 -65°; C16-S17-N18-H48 127°                                     1.65
5          C1-C2-C3-N4 -74°; C7-C8-N9-H35 -180°; C15-C16-S17-N18 -159°; C16-S17-N18-H48 106°                                  1.99

CC[C@@H]1NCC[C@@H]2[C@H](N)[C@@H]3CCCC[C@@H]3[C@@H](S(N)(=O)=O)[C@@H]21

conformer  shape                                                                                                              energy above the lowest (kcal/mol)
1          C1-C2-C3-N4 -172°; C7-C8-N9-H35 63°; C15-C16-S17-N18 -157°; C16-S17-N18-H48 -25°; hydrogen bond N18-H···N4 2.05 Å  0.00
2          C1-C2-C3-N4 -68°; C7-C8-N9-H35 -57°; C15-C16-S17-N18 -156°; C16-S17-N18-H48 -25°; hydrogen bond N18-H···N4 2.07 Å  0.93
3          C1-C2-C3-N4 -61°; C7-C8-N9-H35 66°; C15-C16-S17-N18 72°; C16-S17-N18-H48 114°                                      1.91
4          C1-C2-C3-N4 -60°; C7-C8-N9-H35 67°; C15-C16-S17-N18 -46°; C16-S17-N18-H48 -121°                                    2.04
5          C1-C2-C3-N4 -57°; C7-C8-N9-H35 173°; C15-C16-S17-N18 -60°; C16-S17-N18-H48 118°                                    2.34